**Computed tautomeric equilibria (gas phase, 298.15 K, machine-learned potential, ±1.9 kJ/mol)**

tautomer A	tautomer B	ΔH (A to B) (kJ/mol)	ΔG (A to B) (kJ/mol)
C=CCOC(O)=CC(C)C	C=CCOC(=O)CC(C)C	-112	-111